**Geometry, computed (gas phase, Å, at the energy minimum)**

**CCC(C)(C)NC(=O)c1nnno1, C7H12N4O2**

25
C7H12N4O2
H 0.8352 0.6898 -2.5280
H 1.6543 -1.3120 0.4459
H 1.8114 -0.6509 2.8019
H 2.4500 0.4891 -1.8363
H 2.7214 0.0729 0.5816
N -3.3048 -0.1701 -0.0037
H 0.4718 2.2897 0.7983
C 1.4109 0.1693 -1.7632
C 1.2211 -0.0386 2.1229
H 1.3606 -0.9004 -1.9508
C -2.5226 -1.1651 -0.2879
O -3.1629 -2.3070 -0.4348
O -0.3980 -2.1302 -0.6801
N -4.5592 -0.7356 0.0325
C 1.6837 -0.2504 0.6889
C -1.0267 -1.1180 -0.4471
H -1.2282 0.8443 -0.0888
H 0.1766 -0.3241 2.2475
H 1.3275 0.9981 2.4391
C 0.9224 2.0081 -0.1527
C 0.8721 0.5021 -0.3747
H 0.3963 2.5282 -0.9535
N -4.5212 -1.9610 -0.2098
H 1.9579 2.3438 -0.1518
N -0.5495 0.1281 -0.2955

Rotational constants (GHz): 1.636, 0.437, 0.426

**CCC(C)(C)N[C@H](Br)[C@@H](OC)OC(=O)n1ncnn1, C10H18BrN5O3**

37
C10H18BrN5O3
O 0.3491 -1.7993 0.1782
H 1.9624 0.6202 -1.4433
H -2.1538 1.6929 -0.5968
H -0.4242 3.9741 0.7277
C -3.2441 -4.0184 0.4150
H 2.3800 -2.8277 1.5440
C -0.1309 2.9390 0.9179
N -2.1750 -2.1941 0.6373
C 3.0991 -2.1837 1.0377
C 1.1214 0.0906 -1.0186
H -1.3256 1.8207 -2.1450
N -1.4080 -3.1703 0.1316
H 1.0573 2.4816 -2.2909
H 0.7224 3.9673 -1.4077
C -0.0514 2.2256 -0.4393
O 0.5733 -3.8180 -0.8398
N -3.3430 -2.7223 0.8220
C 1.5487 -1.2342 -0.4139
C -0.0423 -2.9876 -0.2546
H 1.9113 -1.9303 -1.1687
N 0.3532 0.8361 -0.1759
H 1.9800 2.8769 -0.8227
C -1.4046 2.2569 -1.1519
N -2.0444 -4.3277 -0.0253
H -2.1131 2.3088 1.5658
H -1.0731 2.8907 2.8554
H -1.7523 3.2864 -1.2450
Br 0.1728 -0.5360 -2.8095
H 3.8634 -1.8708 1.7401
H 0.8762 2.9625 1.3392
C 0.9977 2.9200 -1.2947
C -1.0866 2.3192 1.9289
H -0.3578 0.2939 0.2956
H -0.8024 1.2971 2.1788
H -4.0600 -4.7156 0.4488
O 2.4705 -0.9945 0.5694
H 3.5540 -2.7300 0.2101

Rotational constants (GHz): 0.355, 0.219, 0.201

**CCC(C)(C)c1c(O)cc(N(C)C)cc1P(C)C, C15H26NOP**

44
C15H26NOP
C 1.6316 -2.5124 -0.4161
C 1.2097 0.7571 1.1880
C -0.6006 2.1004 0.2817
H 1.1021 2.8698 1.3582
H -3.3809 -1.3001 0.7670
C -2.2515 3.4005 -0.9289
C -0.5532 -0.3368 0.0300
H -2.0764 -1.9894 -3.0315
H 3.0716 -2.8284 1.7314
H 1.8981 -0.7385 -1.6356
H 0.4272 4.5521 -0.4171
H -0.5035 -2.9174 1.3595
C 0.4662 -2.7314 1.8118
H 2.6142 -1.4268 2.6974
H 3.4061 -1.4033 -1.0187
H -3.8744 -2.0922 -0.7299
H 2.5831 1.6928 2.1006
H -3.0783 2.7311 -0.6989
H -2.6465 4.4125 -0.9513
C -1.4389 -1.3055 -2.4704
C 2.4226 -1.6668 -1.4059
H -1.7697 -0.2811 -2.6461
H 2.1761 -3.4382 -0.2091
C 2.7135 -1.7986 1.6816
H -1.0563 5.3867 0.0832
H -0.4179 -1.4126 -2.8362
H 2.5705 -2.2098 -2.3395
C -0.4309 4.5175 0.2659
H 0.6902 -2.8201 -0.8691
H -3.5602 -0.3521 -0.7221
H -0.0612 4.5904 1.2871
C -1.1476 0.9057 -0.1926
N -1.2333 3.3245 0.0985
C 0.6747 -0.4636 0.7341
H 0.3161 -2.2732 2.7903
C 0.6032 1.9915 0.9710
O 2.3927 0.7785 1.8815
C 1.3633 -1.8317 0.9463
H -2.0659 0.9442 -0.7535
C -3.2392 -1.3097 -0.3132
H 0.9566 -3.6956 1.9610
P -1.4990 -1.7697 -0.6917
H 3.4652 -1.2000 1.1775
H -1.8693 3.1499 -1.9263

Rotational constants (GHz): 0.472, 0.315, 0.225

**CCC(C)(C)c1cc(/C=C(\C#N)S(N)(=O)=O)n[nH]1, C11H16N4O2S**

34
C11H16N4O2S
C 0.2380 1.1876 -0.3231
H 1.4257 2.9101 2.3796
H 4.2263 1.1185 -0.1974
C -2.0132 -2.6777 -0.1861
C -1.6244 -1.8312 -1.1570
H -0.1754 2.1861 2.2010
C 0.9662 2.3080 0.3647
H 2.9238 3.1725 0.4109
H -0.5090 -0.2235 1.1843
H 0.4610 1.7827 -2.3512
H -0.7301 3.6634 0.2657
N -0.5568 0.0578 -2.1135
C 3.2162 1.0475 0.2023
N 0.1141 1.1247 -1.6769
O -4.1103 -4.1135 0.2434
H 2.7339 0.1831 -0.2544
C -0.8806 -0.6054 -0.9959
H 1.2588 1.1619 2.1974
C -0.4010 0.0674 0.1560
H -2.4336 -5.8998 0.6015
C 0.8628 2.1235 1.8765
H 0.3903 3.8345 -1.0888
H 2.4774 2.5391 -1.1550
N -1.9993 -5.3302 -0.1086
O -3.0585 -4.1426 -2.0222
H -1.8916 -2.0898 -2.1738
C -1.7366 -2.5070 1.2009
H -1.6020 -5.8489 -0.8764
C 0.3220 3.6454 -0.0165
N -1.5000 -2.3816 2.3282
S -2.9639 -4.1080 -0.6007
H 3.2975 0.8585 1.2712
H 0.8317 4.4613 0.4964
C 2.4407 2.3256 -0.0826

Rotational constants (GHz): 0.906, 0.167, 0.158

**CCC(C)(C)c1cc(/C=N\OC(=O)N[C@H]2CCO2)cnc1F, C15H20FN3O3**

42
C15H20FN3O3
O 0.4886 2.0557 -5.3704
C 2.4400 0.3309 -0.2067
N 1.9104 0.9975 -1.1643
N 2.4516 -1.7495 2.8253
H 0.2018 3.5540 -6.8165
O -1.3186 1.7195 -2.0902
H -0.4057 -3.6786 1.2475
C -2.2607 -0.6727 1.7999
C 0.1990 2.8508 -4.1997
H -0.8724 2.9898 -4.0705
H -1.2172 -3.4093 3.6056
C 0.1196 -1.2589 2.3657
H -2.1743 -1.0244 0.7730
C 1.8775 -0.3988 0.9273
C 1.1743 -1.8385 3.0886
H -0.9539 -1.3329 4.9151
N 0.7054 2.2819 -3.0025
H 1.6886 2.0821 -2.9185
C 0.9517 4.0453 -4.7924
C -1.5590 -0.8311 4.1642
H 3.5216 0.3201 -0.2824
O 0.5091 1.0178 -1.0761
H 3.8594 -0.9706 1.5494
C -1.7356 -2.9144 2.7853
H -0.2215 -0.0501 0.6395
C 0.5173 -0.5261 1.2574
H 0.4328 4.9984 -4.7881
C -1.3418 -1.4226 2.7650
C -0.1190 1.6933 -2.1041
F 0.8871 -2.5728 4.1660
H -1.9996 -3.2324 0.6459
H 1.9440 4.1588 -4.3629
H -2.6077 -0.9400 4.4433
C 2.7979 -1.0346 1.7550
H -2.8019 -2.9564 3.0212
C 0.9426 3.2276 -6.0866
H 1.8968 3.0534 -6.5781
H -3.2931 -0.8174 2.1175
H -2.0582 0.3985 1.8064
H -1.7931 -4.7051 1.5824
C -1.4686 -3.6698 1.4902
H -1.3154 0.2317 4.1735

Rotational constants (GHz): 0.607, 0.113, 0.102

**CCC(C)(C)c1ccccc1F, C11H15F**

27
C11H15F
C 0.2445 0.5481 0.0925
C 0.6075 1.2273 -1.0715
H 2.8748 1.6389 1.9737
C 1.7276 2.0299 -1.1800
C 0.2907 -2.3680 -0.7540
H -3.1405 -0.0953 -0.0425
H -1.8394 -2.0593 -0.7688
F -0.1585 1.1126 -2.1784
C -2.2464 0.5256 -0.1183
H 0.3039 -2.9073 0.1923
C -1.1778 -0.9376 1.5555
H -2.0732 -1.5597 1.5559
C -1.0028 -0.3277 0.1647
C 1.1060 0.7296 1.1785
H 0.8882 0.2312 2.1106
C 2.2414 1.5306 1.1051
H -1.3098 -0.1642 2.3126
H 0.2963 -3.1083 -1.5529
H 1.9303 2.5174 -2.1221
C 2.5570 2.1847 -0.0769
C -0.9289 -1.4637 -0.8765
H -2.3301 1.3317 0.6113
H 1.2148 -1.7943 -0.8256
H -0.3360 -1.5626 1.8493
H -2.2181 0.9621 -1.1134
H 3.4363 2.8084 -0.1460
H -0.9577 -1.0302 -1.8751

Rotational constants (GHz): 1.363, 0.765, 0.672